## Enthalpies of isomers of C6H10O3S (computed, isolated molecules, 298.15 K, ±0.2 kcal/mol)

{"isomer": "C[S@@](=O)/C=C\\[C@@H](O)[C@@H]1CO1", "enthalpy_above_the_lowest_of_these_kcal_per_mol": 1.6}
{"isomer": "C[S@@](=O)/C=C/[C@H](O)[C@@H]1CO1", "enthalpy_above_the_lowest_of_these_kcal_per_mol": 0.8}
{"isomer": "C[S@@](=O)/C=C/[C@H](O)[C@H]1CO1", "enthalpy_above_the_lowest_of_these_kcal_per_mol": 0.1}
{"isomer": "C[S@@](=O)/C=C/[C@@H](O)[C@@H]1CO1", "enthalpy_above_the_lowest_of_these_kcal_per_mol": 0.0}